## Conformers, calculated (gas phase, atoms numbered as in the SMILES, hydrogens last, from a machine-learned potential, ±0.1 kcal/mol)

### CN[C@@H]1CCCC[C@H]2[C@@H](C1)[C@H]([N+](=O)[O-])O[C@H]2C(=O)OC

conformer: shape, ΔE (kcal/mol)
1: C1-N2-C3-C4 -158°; C9-C11-N12-O13 -93°; O15-C16-C17-O18 -180°; C16-C17-O19-C20 -180°, 0.00
2: C1-N2-C3-C4 -165°; C9-C11-N12-O13 -90°; O15-C16-C17-O18 8°; C16-C17-O19-C20 -179°, 0.29
3: C1-N2-C3-C4 -73°; C9-C11-N12-O13 83°; O15-C16-C17-O18 3°; C16-C17-O19-C20 -180°, 0.32
4: C1-N2-C3-C4 -165°; C9-C11-N12-O13 83°; O15-C16-C17-O18 -174°; C16-C17-O19-C20 180°, 0.34

### C[C@@](CSc1coc([Si](C)(C)C)c1)(c1nnno1)[C@@H](O)B(O)O

1: C1-C2-C3-S4 60°; C2-C3-S4-C5 -92°; C3-S4-C5-C6 126°; O7-C8-Si9-C10 58°; C1-C2-C14-N15 47°; hydrogen bond O20-H···N15 2.08 Å; hydrogen bond O22-H···O20 2.04 Å, 0.00
2: C1-C2-C3-S4 54°; C2-C3-S4-C5 78°; C3-S4-C5-C6 83°; O7-C8-Si9-C10 -177°; C1-C2-C14-N15 11°; hydrogen bond O20-H···O22 2.20 Å, 0.83
3: C1-C2-C3-S4 -58°; C2-C3-S4-C5 -131°; C3-S4-C5-C6 -124°; O7-C8-Si9-C10 -62°; C1-C2-C14-N15 96°; hydrogen bond O20-H···O23 2.04 Å, 3.57
4: C1-C2-C3-S4 168°; C2-C3-S4-C5 83°; C3-S4-C5-C6 73°; O7-C8-Si9-C10 112°; C1-C2-C14-N15 -59°, 4.67
5: C1-C2-C3-S4 45°; C2-C3-S4-C5 70°; C3-S4-C5-C6 87°; O7-C8-Si9-C10 68°; C1-C2-C14-N15 -168°, 6.04

### CC[C@@H]1CCOC1

1: C1-C2-C3-C4 -64°, 0.00
2: C1-C2-C3-C4 179°, 0.04
3: C1-C2-C3-C4 -69°, 0.57
4: C1-C2-C3-C4 62°, 0.85
5: C1-C2-C3-C4 57°, 1.64

### C#C[C@@]12CCCC[C@@H]1C[C@@H](C(F)F)C[C@H]2O

1: C9-C10-C11-F12 -63°; C14-C15-O16-H34 81°, 0.00
2: C9-C10-C11-F12 -63°; C14-C15-O16-H34 79°, 0.14
3: C9-C10-C11-F12 55°; C14-C15-O16-H34 74°, 2.34
4: C9-C10-C11-F12 -64°; C14-C15-O16-H34 -63°, 3.34
5: C9-C10-C11-F12 -56°; C14-C15-O16-H34 64°, 3.60

### C#C[C@@]12CCCC[C@@H]1C[C@H](C(F)F)C[C@@H]2O

1: C9-C10-C11-F12 177°; C14-C15-O16-H34 178°; C2 on C3 axial; C15 on C3 equatorial; C9 on C8 axial; C2 on C3 equatorial; C4 on C3 axial; C7 on C8 equatorial; C11 on C10 equatorial; O16 on C15 equatorial, 0.00
2: C9-C10-C11-F12 -59°; C14-C15-O16-H34 -59°; C2 on C3 axial; C15 on C3 equatorial; C9 on C8 axial; C2 on C3 equatorial; C4 on C3 axial; C7 on C8 equatorial; C11 on C10 equatorial; O16 on C15 equatorial, 2.49
3: C9-C10-C11-F12 57°; C14-C15-O16-H34 168°, 6.23
4: C9-C10-C11-F12 59°; C14-C15-O16-H34 177°, 6.28
5: C9-C10-C11-F12 62°; C14-C15-O16-H34 71°, 7.47

### CC(C)c1cc2cccc(C(C)(C)C)c2[nH]1

1: C1-C2-C4-C5 8°; C9-C10-C11-C12 120°, 0.00
2: C1-C2-C4-C5 -127°; C9-C10-C11-C12 0°, 0.20
3: C1-C2-C4-C5 7°; C9-C10-C11-C12 180°, 1.69
4: C1-C2-C4-C5 -118°; C9-C10-C11-C12 -179°, 1.85